**Computed proton affinities (gas phase, 298.15 K, machine-learned potential, ±0.5 kcal/mol)**

C=CCC(C=O)C(=C)C:

ion formed            atom  proton affinity (kcal/mol)
C=CCC(C=[OH+])C(=C)C  O     198.3

C=CCCC(C=O)CC:

ion formed         atom  proton affinity (kcal/mol)
C=CCCC(C=[OH+])CC  O     197.7

CC#CC(C)C=O:

ion formed       atom  proton affinity (kcal/mol)
CC#CC(C)C=[OH+]  O     195.1

CC#CC(C=O)CBr:

ion formed         atom  proton affinity (kcal/mol)
CC#CC(C=[OH+])CBr  O     192.7

CC#CC(C=O)CCF:

ion formed         atom  proton affinity (kcal/mol)
CC#CC(C=[OH+])CCF  O     197.3

CC#CC(C=O)CS:

ion formed         atom  proton affinity (kcal/mol)
CC#CC(C=O)C[SH2+]  S     196.6
CC#CC(C=[OH+])CS   O     192.4